Computed enthalpies of isomers (gas phase, 298.15 K, from a machine-learned potential, ±0.2 kcal/mol)

**C5H11NO2S**

| isomer | ΔH relative to the lowest isomer listed (kcal/mol) |
| --- | --- |
| CO/C(CSC)=N/CO | 0.0 |
| CO/C(CSC)=N\CO | 3.0 |

**C10H18O**

| isomer | ΔH relative to the lowest isomer listed (kcal/mol) |
| --- | --- |
| CCOC[C@]12CCCC[C@H]1C2 | 0.0 |
| CCOC[C@]12CCCC[C@@H]1C2 | 31.5 |

**C7H8O3**

| isomer | ΔH relative to the lowest isomer listed (kcal/mol) |
| --- | --- |
| O=C(O)/C=C/C=C/[C@H]1CO1 | 0.0 |
| O=C(O)/C=C\C=C\[C@H]1CO1 | 1.2 |
| O=C(O)/C=C/C=C\[C@H]1CO1 | 2.0 |
| O=C(O)/C=C\C=C/[C@H]1CO1 | 4.3 |

**C14H24N2O5SSi2**

| isomer | ΔH relative to the lowest isomer listed (kcal/mol) |
| --- | --- |
| C[Si](C)(C)c1cnc(CO[C@]2([Si](C)(C)CC(=O)O)C[C@H]2[N+](=O)[O-])s1 | 0.0 |
| C[Si](C)(C)c1cnc(CO[C@]2([Si](C)(C)CC(=O)O)C[C@@H]2[N+](=O)[O-])s1 | 2.0 |